# Bond dissociation enthalpy by substituent (calculated, isolated molecules, 298.15 K, ±0.018 eV)

substituent  molecule       product                 bond dissociation enthalpy (eV)
vinyl        C=CCSSCC=O     C=C[CH]SSCC=O + [H]     3.654
cyano        N#CCSSCC=O     N#C[CH]SSCC=O + [H]     3.788
methoxy      COCSSCC=O      CO[CH]SSCC=O + [H]      3.993
carbamoyl    NC(=O)CSSCC=O  NC(=O)[CH]SSCC=O + [H]  3.997
H            CSSCC=O        [CH2]SSCC=O + [H]       4.162